# Computed bonds broken and formed (isolated molecules, 298.15 K, bond dissociation enthalpies in kcal/mol, ±0.5 kcal/mol)

CC(Br)CCC(=O)O + BrBr (bromine) -> CBr (bromomethane) + O=C(O)CCC(Br)Br
Broken: C-C in CC(Br)CCC(=O)O 90.3, Br-Br in BrBr (bromine) 46.0
Formed: C-Br in CBr (bromomethane) 70.2, C-Br in O=C(O)CCC(Br)Br 66.3
ΔH = 136.3 - 136.5 = -0.2 kcal/mol

CC(Br)CCCCl + Br (hydrogen bromide) -> ClCCCC(Br)Br + C (methane)
Broken: C-C in CC(Br)CCCCl 89.7, Br-H in Br (hydrogen bromide) 87.2
Formed: C-Br in ClCCCC(Br)Br 65.5, C-H in C (methane) 104.7
ΔH = 176.9 - 170.2 = 6.7 kcal/mol